# Computed torsional energies of CC#CCCC (gas phase, the rest relaxed at each angle, atoms numbered as in the SMILES, hydrogens last, ±0.004 eV)

C3-C4-C5-C6 angle (degrees): torsional energy (eV)
0: 0.193
30: 0.097
60: 0.000
90: 0.068
120: 0.152
150: 0.073
180: 0.003
210: 0.073
240: 0.152
270: 0.068
300: 0.000
330: 0.097